Computed conformers (isolated molecules, atoms numbered as in the SMILES, hydrogens last, machine-learned potential, ±0.4 kJ/mol)

O=C(C[C@H]1CO1)SCB(O)O

conformer	shape	energy above the lowest (kJ/mol)
1	O1-C2-C3-C4 65°; C2-C3-C4-C5 93°; O1-C2-S7-C8 -4°; C2-S7-C8-B9 75°; S7-C8-B9-O10 107°; hydrogen bond O11-H···O1 1.91 Å	0.00
2	O1-C2-C3-C4 65°; C2-C3-C4-C5 93°; O1-C2-S7-C8 0°; C2-S7-C8-B9 119°; S7-C8-B9-O10 162°	11.41
3	O1-C2-C3-C4 64°; C2-C3-C4-C5 92°; O1-C2-S7-C8 -3°; C2-S7-C8-B9 77°; S7-C8-B9-O10 106°; hydrogen bond O11-H···O1 1.93 Å	13.82

CN([C@H]1CC[C@@H]2CCCC[C@H]2C1)[C@@H]1Cc2csnc2C1

conformer	shape	energy above the lowest (kJ/mol)
1	C1-N2-C3-C4 -55°; C1-N2-C13-C14 -58°; N2 on C3 equatorial; C7 on C6 equatorial; C10 on C11 equatorial; C5 on C6 equatorial; C12 on C11 equatorial	0.00
2	C1-N2-C3-C4 -72°; C1-N2-C13-C14 178°; N2 on C3 equatorial; C7 on C6 equatorial; C10 on C11 equatorial; C5 on C6 equatorial; C12 on C11 equatorial	0.04
3	C1-N2-C3-C4 -48°; C1-N2-C13-C14 57°; N2 on C3 equatorial; C7 on C6 equatorial; C10 on C11 equatorial; C5 on C6 equatorial; C12 on C11 equatorial	8.14
4	C1-N2-C3-C4 -179°; C1-N2-C13-C14 69°; N2 on C3 equatorial; C7 on C6 equatorial; C10 on C11 equatorial; C5 on C6 equatorial; C12 on C11 equatorial	8.61
5	C1-N2-C3-C4 61°; C1-N2-C13-C14 59°; N2 on C3 equatorial; C7 on C6 equatorial; C10 on C11 equatorial; C5 on C6 equatorial; C12 on C11 equatorial	9.17